Isomers (calculated, isolated molecules, 298.15 K)

C16H25N5OS2 (±1.4 kJ/mol)

| isomer | relative enthalpy (kJ/mol) |
| --- | --- |
| CS[C@@]1(SCN[C@@H]2CCCCc3ncccc32)C[C@@H](C(N)=O)NN1 | 0 |
| CS[C@@]1(SCN[C@H]2CCCCc3ncccc32)C[C@H](C(N)=O)NN1 | 2 |
| CS[C@@]1(SCN[C@@H]2CCCCc3ncccc32)C[C@H](C(N)=O)NN1 | 14 |
| CS[C@@]1(SCN[C@H]2CCCCc3ncccc32)C[C@@H](C(N)=O)NN1 | 19 |

C9H10O3 (±0.9 kJ/mol)

| isomer | relative enthalpy (kJ/mol) |
| --- | --- |
| CC#C/C(O)=C/C(=O)C[C@@H]1CO1 | 0 |
| CC#C/C(O)=C\C(=O)C[C@@H]1CO1 | 38 |

C8H11F3N4O (±3 kJ/mol)

| isomer | relative enthalpy (kJ/mol) |
| --- | --- |
| FC(F)(F)Oc1n[nH]c(NC2CCCC2)n1 | 0 |
| CN(COC(F)(F)F)c1cncnc1CN | 28 |
| FC(F)(F)n1nnnc1OC1CCCCC1 | 122 |

C13H14FNO2 (±1.1 kJ/mol)

| isomer | relative enthalpy (kJ/mol) |
| --- | --- |
| C=C[C@@H](N/C=C\C(=O)OC)c1ccc(F)cc1 | 0 |
| C=C[C@@H](N/C=C/C(=O)OC)c1ccc(F)cc1 | 16 |

C9H18N6O2S (±3 kJ/mol)

| isomer | relative enthalpy (kJ/mol) |
| --- | --- |
| CC(C)n1cnc(NS(=O)(=O)C2NCCCN2)n1 | 0 |
| CSC[C@@H]([C@H]1NC[C@@](O)(CCO)N1)n1ncnn1 | 84 |
| CC[C@@]1(C)CNC[C@H](NS(=O)(=O)c2nn[nH]n2)C1 | 112 |

C8H16O3Si (±2 kJ/mol)

| isomer | relative enthalpy (kJ/mol) |
| --- | --- |
| COC(=O)CCC(=O)[Si](C)(C)C | 0 |
| COC(=O)C/C(O)=C/[Si](C)(C)C | 0 |
| C[Si](C)(C)CC(=O)C[C@@H](O)C=O | 1 |
| CO/C=C/C(=O)OC[Si](C)(C)C | 66 |
| C[Si](C)(C)COC(=O)C[C@@H]1CO1 | 99 |

C10H18N2O2 (±1 kJ/mol)

| isomer | relative enthalpy (kJ/mol) |
| --- | --- |
| O=[N+]([O-])[C@@H]1C[C@H]1CC[C@H]1CCCCN1 | 0 |
| O=[N+]([O-])[C@@H]1C[C@H]1CC[C@@H]1CCCCN1 | 8 |
| O=[N+]([O-])[C@@H]1C[C@@H]1CC[C@H]1CCCCN1 | 14 |
| O=[N+]([O-])[C@@H]1C[C@@H]1CC[C@@H]1CCCCN1 | 17 |

C3H5NO3S2 (±1.7 kJ/mol)

| isomer | relative enthalpy (kJ/mol) |
| --- | --- |
| O=CCSSC[N+](=O)[O-] | 0 |
| C[S@@](=O)C(=S)C[N+](=O)[O-] | 109 |
| C[S@@](=O)CC(=S)[N+](=O)[O-] | 124 |